## Torsional energies, calculated (gas phase, the rest relaxed at each angle, atoms numbered as in the SMILES, hydrogens last, ±0.004 eV)

### CN(C)C(=O)C(=O)F

{"c1_n2_c4_o5_angle_degrees": 0, "torsional_energy_ev": 0.000}
{"c1_n2_c4_o5_angle_degrees": 30, "torsional_energy_ev": 0.090}
{"c1_n2_c4_o5_angle_degrees": 60, "torsional_energy_ev": 0.379}
{"c1_n2_c4_o5_angle_degrees": 90, "torsional_energy_ev": 0.566}
{"c1_n2_c4_o5_angle_degrees": 120, "torsional_energy_ev": 0.241}
{"c1_n2_c4_o5_angle_degrees": 150, "torsional_energy_ev": 0.048}
{"c1_n2_c4_o5_angle_degrees": 180, "torsional_energy_ev": 0.000}
{"c1_n2_c4_o5_angle_degrees": 210, "torsional_energy_ev": 0.048}
{"c1_n2_c4_o5_angle_degrees": 240, "torsional_energy_ev": 0.241}
{"c1_n2_c4_o5_angle_degrees": 270, "torsional_energy_ev": 0.566}
{"c1_n2_c4_o5_angle_degrees": 300, "torsional_energy_ev": 0.379}
{"c1_n2_c4_o5_angle_degrees": 330, "torsional_energy_ev": 0.090}

### O=[N+]([O-])c1ccc([C@@H]2CCN=N2)cc1

{"c6_c7_c8_c9_angle_degrees": 0, "torsional_energy_ev": 0.045}
{"c6_c7_c8_c9_angle_degrees": 30, "torsional_energy_ev": 0.056}
{"c6_c7_c8_c9_angle_degrees": 60, "torsional_energy_ev": 0.007}
{"c6_c7_c8_c9_angle_degrees": 90, "torsional_energy_ev": 0.002}
{"c6_c7_c8_c9_angle_degrees": 120, "torsional_energy_ev": 0.014}
{"c6_c7_c8_c9_angle_degrees": 150, "torsional_energy_ev": 0.014}
{"c6_c7_c8_c9_angle_degrees": 180, "torsional_energy_ev": 0.045}
{"c6_c7_c8_c9_angle_degrees": 210, "torsional_energy_ev": 0.051}
{"c6_c7_c8_c9_angle_degrees": 240, "torsional_energy_ev": 0.007}
{"c6_c7_c8_c9_angle_degrees": 270, "torsional_energy_ev": 0.001}
{"c6_c7_c8_c9_angle_degrees": 300, "torsional_energy_ev": 0.014}
{"c6_c7_c8_c9_angle_degrees": 330, "torsional_energy_ev": 0.014}

### COC[C@@H]1CCC1=O

{"c1_o2_c3_c4_angle_degrees": 0, "torsional_energy_ev": 0.408}
{"c1_o2_c3_c4_angle_degrees": 30, "torsional_energy_ev": 0.244}
{"c1_o2_c3_c4_angle_degrees": 60, "torsional_energy_ev": 0.079}
{"c1_o2_c3_c4_angle_degrees": 90, "torsional_energy_ev": 0.085}
{"c1_o2_c3_c4_angle_degrees": 120, "torsional_energy_ev": 0.059}
{"c1_o2_c3_c4_angle_degrees": 150, "torsional_energy_ev": 0.032}
{"c1_o2_c3_c4_angle_degrees": 180, "torsional_energy_ev": 0.000}
{"c1_o2_c3_c4_angle_degrees": 210, "torsional_energy_ev": 0.055}
{"c1_o2_c3_c4_angle_degrees": 240, "torsional_energy_ev": 0.120}
{"c1_o2_c3_c4_angle_degrees": 270, "torsional_energy_ev": 0.176}
{"c1_o2_c3_c4_angle_degrees": 300, "torsional_energy_ev": 0.226}
{"c1_o2_c3_c4_angle_degrees": 330, "torsional_energy_ev": 0.331}

### NC(=O)C1=CCC1

{"n1_c2_c4_c5_angle_degrees": 0, "torsional_energy_ev": 0.000}
{"n1_c2_c4_c5_angle_degrees": 30, "torsional_energy_ev": 0.016}
{"n1_c2_c4_c5_angle_degrees": 60, "torsional_energy_ev": 0.085}
{"n1_c2_c4_c5_angle_degrees": 90, "torsional_energy_ev": 0.172}
{"n1_c2_c4_c5_angle_degrees": 120, "torsional_energy_ev": 0.149}
{"n1_c2_c4_c5_angle_degrees": 150, "torsional_energy_ev": 0.042}
{"n1_c2_c4_c5_angle_degrees": 180, "torsional_energy_ev": 0.000}
{"n1_c2_c4_c5_angle_degrees": 210, "torsional_energy_ev": 0.042}
{"n1_c2_c4_c5_angle_degrees": 240, "torsional_energy_ev": 0.149}
{"n1_c2_c4_c5_angle_degrees": 270, "torsional_energy_ev": 0.172}
{"n1_c2_c4_c5_angle_degrees": 300, "torsional_energy_ev": 0.085}
{"n1_c2_c4_c5_angle_degrees": 330, "torsional_energy_ev": 0.016}

### CC(=O)/C=N/C(C)=O

{"c4_n5_c6_c7_angle_degrees": 0, "torsional_energy_ev": 0.218}
{"c4_n5_c6_c7_angle_degrees": 30, "torsional_energy_ev": 0.175}
{"c4_n5_c6_c7_angle_degrees": 60, "torsional_energy_ev": 0.081}
{"c4_n5_c6_c7_angle_degrees": 90, "torsional_energy_ev": 0.020}
{"c4_n5_c6_c7_angle_degrees": 120, "torsional_energy_ev": 0.000}
{"c4_n5_c6_c7_angle_degrees": 150, "torsional_energy_ev": 0.026}
{"c4_n5_c6_c7_angle_degrees": 180, "torsional_energy_ev": 0.076}
{"c4_n5_c6_c7_angle_degrees": 210, "torsional_energy_ev": 0.026}
{"c4_n5_c6_c7_angle_degrees": 240, "torsional_energy_ev": 0.000}
{"c4_n5_c6_c7_angle_degrees": 270, "torsional_energy_ev": 0.020}
{"c4_n5_c6_c7_angle_degrees": 300, "torsional_energy_ev": 0.081}
{"c4_n5_c6_c7_angle_degrees": 330, "torsional_energy_ev": 0.175}